Calculated conformers of COc1ccnc(F)n1 (isolated molecules, atoms numbered as in the SMILES, hydrogens last, ±0.1 kcal/mol)

conformer	shape	relative energy (kcal/mol)
1	C1-O2-C3-C4 180°	0.00
2	C1-O2-C3-C4 0°	4.03